**Bonds broken and formed (computed, gas phase, 298.15 K, bond dissociation enthalpies in kcal/mol, ±0.5 kcal/mol)**

CC(=O)C(C)CCO + hydrogen chloride, Cl -> acetyl chloride, CC(=O)Cl + 1-butanol, CCCCO: ΔH 3.7 kcal/mol
  broken: C-C in CC(=O)C(C)CCO 83.3, Cl-H in hydrogen chloride, Cl 103.0
  formed: C-Cl in acetyl chloride, CC(=O)Cl 84.2, C-H in 1-butanol, CCCCO 98.4

N#CCC(=O)C=CCF + ammonia, N -> N#CN + CC(=O)C=CCF: ΔH 5.9 kcal/mol
  broken: C-C in N#CCC(=O)C=CCF 111.4, N-H in ammonia, N 107.2
  formed: C-N in N#CN 116.9, C-H in CC(=O)C=CCF 95.8

Fc1cc(Cl)n[nH]1 + hydrogen, [H][H] -> hydrogen fluoride, F + Clc1cc[nH]n1: ΔH -24.0 kcal/mol
  broken: F-C in Fc1cc(Cl)n[nH]1 127.8, H-H in hydrogen, [H][H] 104.1
  formed: F-H in hydrogen fluoride, F 136.3, C-H in Clc1cc[nH]n1 119.6